# Enthalpies of homolysis, computed (gas phase, 298.15 K, from a machine-learned potential, ±2 kJ/mol)

## C=CCc1sncc1C

bond  radicals formed                        enthalpy of homolysis (kJ/mol)
C-H   [CH]=CCc1sncc1C + hydrogen atom, [H]   467
C-H   C=CCc1sn[c]c1C + hydrogen atom, [H]    462
C-H   C=[C]Cc1sncc1C + hydrogen atom, [H]    453
C-C   C=CCc1[c]cns1 + methyl radical, [CH3]  449
C-C   allyl radical, [CH2]C=C + Cc1[c]snc1   390
C-H   [CH2]c1cnsc1CC=C + hydrogen atom, [H]  379
C-C   vinyl radical, [CH]=C + [CH2]c1sncc1C  363
C-H   C=C[CH]c1sncc1C + hydrogen atom, [H]   329

## C=CN(C)CC1COC2NC2SC1

bond  radicals formed                                enthalpy of homolysis (kJ/mol)
C-H   [CH]=CN(C)CC1COC2NC2SC1 + hydrogen atom, [H]   473
C-H   C=[C]N(C)CC1COC2NC2SC1 + hydrogen atom, [H]    448
C-H   C=CN(C)CC1CO[C]2NC2SC1 + hydrogen atom, [H]    425
C-H   C=CN(C)CC1[CH]OC2NC2SC1 + hydrogen atom, [H]   417
C-H   C=CN(C)CC1COC2N[C]2SC1 + hydrogen atom, [H]    408
N-H   C=CN(C)CC1COC2[N]C2SC1 + hydrogen atom, [H]    407
C-H   C=CN(C)C[C]1COC2NC2SC1 + hydrogen atom, [H]    402
C-N   vinyl radical, [CH]=C + C[N]CC1COC2NC2SC1      395
C-H   C=CN(C)CC1[CH]SC2NC2OC1 + hydrogen atom, [H]   391
C-H   [CH2]N(C=C)CC1COC2NC2SC1 + hydrogen atom, [H]  381
C-H   C=CN(C)[CH]C1COC2NC2SC1 + hydrogen atom, [H]   380
C-C   [CH2]N(C)C=C + [CH]1COC2NC2SC1                 323
C-N   C=C[N]C + [CH2]C1COC2NC2SC1                    294
C-N   C=C[N]CC1COC2NC2SC1 + methyl radical, [CH3]    287